Bond strengths, calculated (gas phase, 298.15 K, some bonds left out, from a machine-learned potential, ±0.5 kcal/mol)

COCC=CC(=O)COC(C)=O

{"bond": "C-H", "radicals_formed": "COCC=[C]C(=O)COC(C)=O + [H]", "bond_dissociation_enthalpy_kcal_per_mol": 109.2}
{"bond": "C-H", "radicals_formed": "COC[C]=CC(=O)COC(C)=O + [H]", "bond_dissociation_enthalpy_kcal_per_mol": 109.1}
{"bond": "C-O", "radicals_formed": "COCC=CC(=O)C[O] + C[C]=O", "bond_dissociation_enthalpy_kcal_per_mol": 100.1}
{"bond": "C-H", "radicals_formed": "[CH2]C(=O)OCC(=O)C=CCOC + [H]", "bond_dissociation_enthalpy_kcal_per_mol": 97.9}
{"bond": "C-C", "radicals_formed": "[CH]=CCOC + CC(=O)OC[C]=O", "bond_dissociation_enthalpy_kcal_per_mol": 97.2}
{"bond": "C-C", "radicals_formed": "[CH2]OC + [CH]=CC(=O)COC(C)=O", "bond_dissociation_enthalpy_kcal_per_mol": 97.2}
{"bond": "C-H", "radicals_formed": "[CH2]OCC=CC(=O)COC(C)=O + [H]", "bond_dissociation_enthalpy_kcal_per_mol": 95.9}
{"bond": "C-C", "radicals_formed": "COCC=CC(=O)CO[C]=O + [CH3]", "bond_dissociation_enthalpy_kcal_per_mol": 95.0}
{"bond": "C-H", "radicals_formed": "COCC=CC(=O)[CH]OC(C)=O + [H]", "bond_dissociation_enthalpy_kcal_per_mol": 88.9}
{"bond": "C-O", "radicals_formed": "[CH3] + CC(=O)OCC(=O)C=CC[O]", "bond_dissociation_enthalpy_kcal_per_mol": 83.6}
{"bond": "C-C", "radicals_formed": "COCC=C[C]=O + [CH2]OC(C)=O", "bond_dissociation_enthalpy_kcal_per_mol": 80.7}
{"bond": "C-O", "radicals_formed": "[CH2]C(=O)C=CCOC + CC([O])=O", "bond_dissociation_enthalpy_kcal_per_mol": 80.3}
{"bond": "C-H", "radicals_formed": "CO[CH]C=CC(=O)COC(C)=O + [H]", "bond_dissociation_enthalpy_kcal_per_mol": 75.7}
{"bond": "C-O", "radicals_formed": "C[O] + [CH2]C=CC(=O)COC(C)=O", "bond_dissociation_enthalpy_kcal_per_mol": 68.0}

CC(CCCO)ON=O

{"bond": "O-H", "radicals_formed": "CC(CCC[O])ON=O + [H]", "bond_dissociation_enthalpy_kcal_per_mol": 104.7}
{"bond": "C-H", "radicals_formed": "[CH2]C(CCCO)ON=O + [H]", "bond_dissociation_enthalpy_kcal_per_mol": 103.2}
{"bond": "C-H", "radicals_formed": "CC(C[CH]CO)ON=O + [H]", "bond_dissociation_enthalpy_kcal_per_mol": 99.8}
{"bond": "C-H", "radicals_formed": "CC([CH]CCO)ON=O + [H]", "bond_dissociation_enthalpy_kcal_per_mol": 98.8}
{"bond": "C-H", "radicals_formed": "CC(CC[CH]O)ON=O + [H]", "bond_dissociation_enthalpy_kcal_per_mol": 95.7}
{"bond": "C-O", "radicals_formed": "[CH2]CCC(C)ON=O + [OH]", "bond_dissociation_enthalpy_kcal_per_mol": 94.4}
{"bond": "C-C", "radicals_formed": "[CH2]C(C)ON=O + [CH2]CO", "bond_dissociation_enthalpy_kcal_per_mol": 91.0}
{"bond": "C-C", "radicals_formed": "[CH3] + O=NO[CH]CCCO", "bond_dissociation_enthalpy_kcal_per_mol": 88.2}
{"bond": "C-C", "radicals_formed": "[CH2]CC(C)ON=O + [CH2]O", "bond_dissociation_enthalpy_kcal_per_mol": 86.8}
{"bond": "C-O", "radicals_formed": "C[CH]CCCO + [O]N=O", "bond_dissociation_enthalpy_kcal_per_mol": 62.0}
{"bond": "N-O", "radicals_formed": "CC([O])CCCO + [N]=O", "bond_dissociation_enthalpy_kcal_per_mol": 41.6}

CN(C)C1CC(O)CCC1=O

{"bond": "O-H", "radicals_formed": "CN(C)C1CC([O])CCC1=O + [H]", "bond_dissociation_enthalpy_kcal_per_mol": 108.2}
{"bond": "C-H", "radicals_formed": "CN(C)C1CC(O)[CH]CC1=O + [H]", "bond_dissociation_enthalpy_kcal_per_mol": 100.1}
{"bond": "C-H", "radicals_formed": "CN(C)C1[CH]C(O)CCC1=O + [H]", "bond_dissociation_enthalpy_kcal_per_mol": 99.2}
{"bond": "C-O", "radicals_formed": "CN(C)C1C[CH]CCC1=O + [OH]", "bond_dissociation_enthalpy_kcal_per_mol": 98.5}
{"bond": "C-H", "radicals_formed": "CN(C)C1C[C](O)CCC1=O + [H]", "bond_dissociation_enthalpy_kcal_per_mol": 97.6}
{"bond": "C-H", "radicals_formed": "[CH2]N(C)C1CC(O)CCC1=O + [H]", "bond_dissociation_enthalpy_kcal_per_mol": 95.4}
{"bond": "C-H", "radicals_formed": "CN(C)C1CC(O)C[CH]C1=O + [H]", "bond_dissociation_enthalpy_kcal_per_mol": 92.7}
{"bond": "C-H", "radicals_formed": "CN(C)[C]1CC(O)CCC1=O + [H]", "bond_dissociation_enthalpy_kcal_per_mol": 81.8}
{"bond": "C-N", "radicals_formed": "[CH3] + C[N]C1CC(O)CCC1=O", "bond_dissociation_enthalpy_kcal_per_mol": 77.4}
{"bond": "C-N", "radicals_formed": "C[N]C + O=C1[CH]CC(O)CC1", "bond_dissociation_enthalpy_kcal_per_mol": 72.8}

CC(=O)C=Cc1ccc(F)cc1

{"bond": "C-F", "radicals_formed": "CC(=O)C=Cc1cc[c]cc1 + [F]", "bond_dissociation_enthalpy_kcal_per_mol": 126.6}
{"bond": "C-C", "radicals_formed": "[CH]=CC(C)=O + Fc1cc[c]cc1", "bond_dissociation_enthalpy_kcal_per_mol": 117.6}
{"bond": "C-H", "radicals_formed": "CC(=O)C=Cc1c[c]c(F)cc1 + [H]", "bond_dissociation_enthalpy_kcal_per_mol": 115.3}
{"bond": "C-H", "radicals_formed": "CC(=O)C=Cc1[c]cc(F)cc1 + [H]", "bond_dissociation_enthalpy_kcal_per_mol": 112.6}
{"bond": "C-H", "radicals_formed": "CC(=O)[C]=Cc1ccc(F)cc1 + [H]", "bond_dissociation_enthalpy_kcal_per_mol": 110.2}
{"bond": "C-H", "radicals_formed": "CC(=O)C=[C]c1ccc(F)cc1 + [H]", "bond_dissociation_enthalpy_kcal_per_mol": 103.5}
{"bond": "C-C", "radicals_formed": "C[C]=O + [CH]=Cc1ccc(F)cc1", "bond_dissociation_enthalpy_kcal_per_mol": 96.6}
{"bond": "C-H", "radicals_formed": "[CH2]C(=O)C=Cc1ccc(F)cc1 + [H]", "bond_dissociation_enthalpy_kcal_per_mol": 96.0}
{"bond": "C-C", "radicals_formed": "[CH3] + O=[C]C=Cc1ccc(F)cc1", "bond_dissociation_enthalpy_kcal_per_mol": 84.1}

C=CCC#CCC(C)(C)C

{"bond": "C-C", "radicals_formed": "[C]#CCC=C + [CH2]C(C)(C)C", "bond_dissociation_enthalpy_kcal_per_mol": 126.4}
{"bond": "C-H", "radicals_formed": "[CH]=CCC#CCC(C)(C)C + [H]", "bond_dissociation_enthalpy_kcal_per_mol": 112.0}
{"bond": "C-C", "radicals_formed": "[CH2]C=C + [C]#CCC(C)(C)C", "bond_dissociation_enthalpy_kcal_per_mol": 109.7}
{"bond": "C-H", "radicals_formed": "C=[C]CC#CCC(C)(C)C + [H]", "bond_dissociation_enthalpy_kcal_per_mol": 108.9}
{"bond": "C-H", "radicals_formed": "[CH2]C(C)(C)CC#CCC=C + [H]", "bond_dissociation_enthalpy_kcal_per_mol": 102.6}
{"bond": "C-H", "radicals_formed": "C=CCC#C[CH]C(C)(C)C + [H]", "bond_dissociation_enthalpy_kcal_per_mol": 89.8}
{"bond": "C-C", "radicals_formed": "[CH]=C + [CH2]C#CCC(C)(C)C", "bond_dissociation_enthalpy_kcal_per_mol": 89.0}
{"bond": "C-C", "radicals_formed": "C=CCC#CC[C](C)C + [CH3]", "bond_dissociation_enthalpy_kcal_per_mol": 88.9}
{"bond": "C-H", "radicals_formed": "C=C[CH]C#CCC(C)(C)C + [H]", "bond_dissociation_enthalpy_kcal_per_mol": 78.3}
{"bond": "C-C", "radicals_formed": "[CH2]C#CCC=C + C[C](C)C", "bond_dissociation_enthalpy_kcal_per_mol": 76.9}

C=CC1CC(S)OC1=O

{"bond": "C-H", "radicals_formed": "[CH]=CC1CC(S)OC1=O + [H]", "bond_dissociation_enthalpy_kcal_per_mol": 110.9}
{"bond": "C-H", "radicals_formed": "C=[C]C1CC(S)OC1=O + [H]", "bond_dissociation_enthalpy_kcal_per_mol": 108.8}
{"bond": "C-H", "radicals_formed": "C=CC1[CH]C(S)OC1=O + [H]", "bond_dissociation_enthalpy_kcal_per_mol": 99.5}
{"bond": "C-C", "radicals_formed": "[CH]=C + O=C1[CH]CC(S)O1", "bond_dissociation_enthalpy_kcal_per_mol": 95.3}
{"bond": "C-H", "radicals_formed": "C=CC1C[C](S)OC1=O + [H]", "bond_dissociation_enthalpy_kcal_per_mol": 94.3}
{"bond": "S-H", "radicals_formed": "C=CC1CC([S])OC1=O + [H]", "bond_dissociation_enthalpy_kcal_per_mol": 88.6}
{"bond": "C-H", "radicals_formed": "C=C[C]1CC(S)OC1=O + [H]", "bond_dissociation_enthalpy_kcal_per_mol": 80.0}
{"bond": "C-S", "radicals_formed": "C=CC1C[CH]OC1=O + [SH]", "bond_dissociation_enthalpy_kcal_per_mol": 73.1}

CCC(CO)CO

{"bond": "O-H", "radicals_formed": "CCC(C[O])CO + [H]", "bond_dissociation_enthalpy_kcal_per_mol": 106.0}
{"bond": "C-H", "radicals_formed": "[CH2]CC(CO)CO + [H]", "bond_dissociation_enthalpy_kcal_per_mol": 101.1}
{"bond": "C-H", "radicals_formed": "C[CH]C(CO)CO + [H]", "bond_dissociation_enthalpy_kcal_per_mol": 98.4}
{"bond": "C-H", "radicals_formed": "CC[C](CO)CO + [H]", "bond_dissociation_enthalpy_kcal_per_mol": 98.3}
{"bond": "C-O", "radicals_formed": "[CH2]C(CC)CO + [OH]", "bond_dissociation_enthalpy_kcal_per_mol": 95.2}
{"bond": "C-H", "radicals_formed": "CCC([CH]O)CO + [H]", "bond_dissociation_enthalpy_kcal_per_mol": 93.6}
{"bond": "C-C", "radicals_formed": "[CH3] + [CH2]C(CO)CO", "bond_dissociation_enthalpy_kcal_per_mol": 89.1}
{"bond": "C-C", "radicals_formed": "[CH2]C + OC[CH]CO", "bond_dissociation_enthalpy_kcal_per_mol": 88.8}
{"bond": "C-C", "radicals_formed": "CC[CH]CO + [CH2]O", "bond_dissociation_enthalpy_kcal_per_mol": 86.9}

CC(C)c1nc(F)c[nH]1

{"bond": "C-F", "radicals_formed": "CC(C)c1n[c]c[nH]1 + [F]", "bond_dissociation_enthalpy_kcal_per_mol": 129.6}
{"bond": "C-H", "radicals_formed": "CC(C)c1nc(F)[c][nH]1 + [H]", "bond_dissociation_enthalpy_kcal_per_mol": 122.4}
{"bond": "C-C", "radicals_formed": "C[CH]C + Fc1c[nH][c]n1", "bond_dissociation_enthalpy_kcal_per_mol": 108.9}
{"bond": "C-H", "radicals_formed": "[CH2]C(C)c1nc(F)c[nH]1 + [H]", "bond_dissociation_enthalpy_kcal_per_mol": 101.6}
{"bond": "N-H", "radicals_formed": "CC(C)C1=NC(F)=C[N]1 + [H]", "bond_dissociation_enthalpy_kcal_per_mol": 89.4}
{"bond": "C-H", "radicals_formed": "C[C](C)c1nc(F)c[nH]1 + [H]", "bond_dissociation_enthalpy_kcal_per_mol": 84.4}
{"bond": "C-C", "radicals_formed": "[CH3] + C[CH]c1nc(F)c[nH]1", "bond_dissociation_enthalpy_kcal_per_mol": 75.5}